Computed reaction enthalpies from bond strengths (gas phase, 298.15 K, bond dissociation enthalpies in kJ/mol, ±1.8 kJ/mol):

C=CC1CCC1 + Br → BrC1CCC1 + C=C; broken C-C in C=CC1CCC1 425, Br-H in Br 365; formed C-Br in BrC1CCC1 306, C-H in C=C 462; ΔH 790 - 768 = 22 kJ/mol

C=CC=CBr + C → CC=CBr + C=C; broken C-C in C=CC=CBr 481, C-H in C 438; formed C-C in CC=CBr 424, C-H in C=C 462; ΔH 919 - 886 = 33 kJ/mol

C=CC=CC(=O)OC + C → C=CC=CC(C)=O + CO; broken C-O in C=CC=CC(=O)OC 417, C-H in C 438; formed C-C in C=CC=CC(C)=O 352, O-H in CO 438; ΔH 855 - 790 = 65 kJ/mol